**Conformers, computed (gas phase, atoms numbered as in the SMILES, hydrogens last, ±0.1 kcal/mol)**

**C=C[C@H]1CCCC[C@H]1/C=C/[C@@H]1C[C@@H]2CCCS[C@H]2N1**

| conformer | shape | ΔE (kcal/mol) |
| --- | --- | --- |
| 1 | C1-C2-C3-C4 121°; C7-C8-C9-C10 -118°; C9-C10-C11-C12 -115°; C2 on C3 axial; C9 on C8 equatorial; C12 on C13 equatorial; N19 on C18 equatorial | 0.00 |
| 2 | C1-C2-C3-C4 112°; C7-C8-C9-C10 3°; C9-C10-C11-C12 -108°; C2 on C3 axial; C9 on C8 equatorial; C12 on C13 equatorial; N19 on C18 equatorial | 0.38 |
| 3 | C1-C2-C3-C4 7°; C7-C8-C9-C10 -125°; C9-C10-C11-C12 -111°; C2 on C3 axial; C9 on C8 equatorial; C12 on C13 equatorial; N19 on C18 equatorial | 1.07 |
| 4 | C1-C2-C3-C4 122°; C7-C8-C9-C10 -119°; C9-C10-C11-C12 -126° | 3.37 |
| 5 | C1-C2-C3-C4 -2°; C7-C8-C9-C10 -121°; C9-C10-C11-C12 115° | 4.00 |

**C=C[C@H]1CCCC[C@@H]1/C=C/[C@@H]1C[C@@H]2CCCS[C@@H]2N1**

| conformer | shape | ΔE (kcal/mol) |
| --- | --- | --- |
| 1 | C1-C2-C3-C4 -4°; C7-C8-C9-C10 117°; C9-C10-C11-C12 -116°; C2 on C3 equatorial; C9 on C8 equatorial; C12 on C13 axial; N19 on C18 equatorial | 0.00 |
| 2 | C1-C2-C3-C4 -100°; C7-C8-C9-C10 -2°; C9-C10-C11-C12 -117°; C2 on C3 equatorial; C9 on C8 equatorial; C12 on C13 axial; N19 on C18 equatorial | 1.59 |
| 3 | C1-C2-C3-C4 -107°; C7-C8-C9-C10 -44°; C9-C10-C11-C12 -119°; C2 on C3 equatorial; C9 on C8 equatorial; C12 on C13 axial; N19 on C18 equatorial | 2.47 |
| 4 | C1-C2-C3-C4 -11°; C7-C8-C9-C10 -14°; C9-C10-C11-C12 -22°; C2 on C3 equatorial; C9 on C8 equatorial; C12 on C13 axial; N19 on C18 equatorial | 3.01 |
| 5 | C1-C2-C3-C4 -5°; C7-C8-C9-C10 114°; C9-C10-C11-C12 -9° | 3.22 |

**C[C@H](S)O[C@H]1CNC[C@H]1C=O**

| conformer | shape | ΔE (kcal/mol) |
| --- | --- | --- |
| 1 | C1-C2-S3-H16 -52°; C1-C2-O4-C5 -165°; C2-O4-C5-C6 77°; C8-C9-C10-O11 -11° | 0.00 |
| 2 | C1-C2-S3-H16 -51°; C1-C2-O4-C5 -168°; C2-O4-C5-C6 70°; C8-C9-C10-O11 -6° | 0.01 |
| 3 | C1-C2-S3-H16 -54°; C1-C2-O4-C5 -166°; C2-O4-C5-C6 78°; C8-C9-C10-O11 -129° | 0.38 |
| 4 | C1-C2-S3-H16 -63°; C1-C2-O4-C5 179°; C2-O4-C5-C6 135°; C8-C9-C10-O11 -139° | 0.41 |
| 5 | C1-C2-S3-H16 -50°; C1-C2-O4-C5 -167°; C2-O4-C5-C6 74°; C8-C9-C10-O11 8° | 0.58 |